Conformers, calculated (isolated molecules, atoms numbered as in the SMILES, hydrogens last, machine-learned potential, ±0.4 kJ/mol)

**CC(C)[C@@H](Cl)C[SiH3]**

{"conformer": "1", "shape": "C1-C2-C4-Cl5 60°; C2-C4-C6-Si7 57°", "delta_e_kj_per_mol": 0.00}
{"conformer": "2", "shape": "C1-C2-C4-Cl5 62°; C2-C4-C6-Si7 176°", "delta_e_kj_per_mol": 1.36}
{"conformer": "3", "shape": "C1-C2-C4-Cl5 -69°; C2-C4-C6-Si7 178°", "delta_e_kj_per_mol": 2.59}
{"conformer": "4", "shape": "C1-C2-C4-Cl5 -177°; C2-C4-C6-Si7 -57°", "delta_e_kj_per_mol": 4.25}
{"conformer": "5", "shape": "C1-C2-C4-Cl5 -174°; C2-C4-C6-Si7 85°", "delta_e_kj_per_mol": 11.46}

**CC(C)[C@@H](Cl)Cc1ccccc1**

{"conformer": "1", "shape": "C1-C2-C4-Cl5 -62°; C2-C4-C6-C7 61°; C4-C6-C7-C8 71°", "delta_e_kj_per_mol": 0.00}
{"conformer": "2", "shape": "C1-C2-C4-Cl5 62°; C2-C4-C6-C7 167°; C4-C6-C7-C8 98°", "delta_e_kj_per_mol": 2.60}
{"conformer": "3", "shape": "C1-C2-C4-Cl5 -70°; C2-C4-C6-C7 167°; C4-C6-C7-C8 98°", "delta_e_kj_per_mol": 4.31}
{"conformer": "4", "shape": "C1-C2-C4-Cl5 53°; C2-C4-C6-C7 -57°; C4-C6-C7-C8 95°", "delta_e_kj_per_mol": 6.97}
{"conformer": "5", "shape": "C1-C2-C4-Cl5 -74°; C2-C4-C6-C7 66°; C4-C6-C7-C8 64°", "delta_e_kj_per_mol": 7.42}

**CC(C)C[C@@H](Cl)Br**

{"conformer": "1", "shape": "C1-C2-C4-C5 58°; C2-C4-C5-Cl6 61°", "delta_e_kj_per_mol": 0.00}
{"conformer": "2", "shape": "C1-C2-C4-C5 62°; C2-C4-C5-Cl6 -77°", "delta_e_kj_per_mol": 9.41}
{"conformer": "3", "shape": "C1-C2-C4-C5 173°; C2-C4-C5-Cl6 82°", "delta_e_kj_per_mol": 10.58}
{"conformer": "4", "shape": "C1-C2-C4-C5 -82°; C2-C4-C5-Cl6 68°", "delta_e_kj_per_mol": 11.62}
{"conformer": "5", "shape": "C1-C2-C4-C5 -49°; C2-C4-C5-Cl6 -51°", "delta_e_kj_per_mol": 23.61}